Bond dissociation enthalpy by substituent (calculated, isolated molecules, 298.15 K, machine-learned potential, ±0.02 eV):

substituent,molecule,product,bond dissociation enthalpy (eV)
H,2-methylsulfonylpyridine (CS(=O)(=O)c1ccccn1),CS(=O)(=O)c1[c]cccn1 + [H],5.024
aminomethyl,CS(=O)(=O)c1cccc(CN)n1,CS(=O)(=O)c1[c]ccc(CN)n1 + [H],5.034
isopropyl,CC(C)c1cccc(S(C)(=O)=O)n1,CC(C)c1cc[c]c(S(C)(=O)=O)n1 + [H],5.037
benzyl,CS(=O)(=O)c1cccc(Cc2ccccc2)n1,CS(=O)(=O)c1[c]ccc(Cc2ccccc2)n1 + [H],5.037
methoxycarbonyl,COC(=O)c1cccc(S(C)(=O)=O)n1,COC(=O)c1cc[c]c(S(C)(=O)=O)n1 + [H],5.037
ethyl,CCc1cccc(S(C)(=O)=O)n1,CCc1cc[c]c(S(C)(=O)=O)n1 + [H],5.038
tert-butyl,CC(C)(C)c1cccc(S(C)(=O)=O)n1,CC(C)(C)c1cc[c]c(S(C)(=O)=O)n1 + [H],5.039
methyl,Cc1cccc(S(C)(=O)=O)n1,Cc1cc[c]c(S(C)(=O)=O)n1 + [H],5.039
acetyl,CC(=O)c1cccc(S(C)(=O)=O)n1,CC(=O)c1cc[c]c(S(C)(=O)=O)n1 + [H],5.039
formyl,CS(=O)(=O)c1cccc(C=O)n1,CS(=O)(=O)c1[c]ccc(C=O)n1 + [H],5.041
ethynyl,C#Cc1cccc(S(C)(=O)=O)n1,C#Cc1cc[c]c(S(C)(=O)=O)n1 + [H],5.042
vinyl,C=Cc1cccc(S(C)(=O)=O)n1,C=Cc1cc[c]c(S(C)(=O)=O)n1 + [H],5.044
phenyl,CS(=O)(=O)c1cccc(-c2ccccc2)n1,CS(=O)(=O)c1[c]ccc(-c2ccccc2)n1 + [H],5.045
carbamoyl,CS(=O)(=O)c1cccc(C(N)=O)n1,CS(=O)(=O)c1[c]ccc(C(N)=O)n1 + [H],5.045
cyclopropyl,CS(=O)(=O)c1cccc(C2CC2)n1,CS(=O)(=O)c1[c]ccc(C2CC2)n1 + [H],5.047
trifluoromethyl,CS(=O)(=O)c1cccc(C(F)(F)F)n1,CS(=O)(=O)c1[c]ccc(C(F)(F)F)n1 + [H],5.053
methylsulfonyl,CS(=O)(=O)c1cccc(S(C)(=O)=O)n1,CS(=O)(=O)c1[c]ccc(S(C)(=O)=O)n1 + [H],5.053
cyano,CS(=O)(=O)c1cccc(C#N)n1,CS(=O)(=O)c1[c]ccc(C#N)n1 + [H],5.053
hydroxymethyl,CS(=O)(=O)c1cccc(CO)n1,CS(=O)(=O)c1[c]ccc(CO)n1 + [H],5.057
methylthio,CSc1cccc(S(C)(=O)=O)n1,CSc1cc[c]c(S(C)(=O)=O)n1 + [H],5.059
carboxy,CS(=O)(=O)c1cccc(C(=O)O)n1,CS(=O)(=O)c1[c]ccc(C(=O)O)n1 + [H],5.059
bromo,CS(=O)(=O)c1cccc(Br)n1,CS(=O)(=O)c1[c]ccc(Br)n1 + [H],5.061
mercapto,CS(=O)(=O)c1cccc(S)n1,CS(=O)(=O)c1[c]ccc(S)n1 + [H],5.062
chloro,CS(=O)(=O)c1cccc(Cl)n1,CS(=O)(=O)c1[c]ccc(Cl)n1 + [H],5.067
acetamido,CC(=O)Nc1cccc(S(C)(=O)=O)n1,CC(=O)Nc1cc[c]c(S(C)(=O)=O)n1 + [H],5.069
acetoxy,CC(=O)Oc1cccc(S(C)(=O)=O)n1,CC(=O)Oc1cc[c]c(S(C)(=O)=O)n1 + [H],5.069
nitro,CS(=O)(=O)c1cccc([N+](=O)[O-])n1,CS(=O)(=O)c1[c]ccc([N+](=O)[O-])n1 + [H],5.070
amino,CS(=O)(=O)c1cccc(N)n1,CS(=O)(=O)c1[c]ccc(N)n1 + [H],5.077
dimethylamino,CN(C)c1cccc(S(C)(=O)=O)n1,CN(C)c1cc[c]c(S(C)(=O)=O)n1 + [H],5.078
methoxy,COc1cccc(S(C)(=O)=O)n1,COc1cc[c]c(S(C)(=O)=O)n1 + [H],5.078
hydroxy,CS(=O)(=O)c1cccc(O)n1,CS(=O)(=O)c1[c]ccc(O)n1 + [H],5.085
fluoro,CS(=O)(=O)c1cccc(F)n1,CS(=O)(=O)c1[c]ccc(F)n1 + [H],5.086

substituent,molecule,product,bond dissociation enthalpy (eV)
bromo,O=C(OCO)c1cccc(Br)c1,O=[C]OCO + Brc1c[c]ccc1,4.688
chloro,O=C(OCO)c1cccc(Cl)c1,O=[C]OCO + Clc1c[c]ccc1,4.690
nitro,O=C(OCO)c1cccc([N+](=O)[O-])c1,O=[C]OCO + O=[N+]([O-])c1c[c]ccc1,4.691
cyano,N#Cc1cccc(C(=O)OCO)c1,N#Cc1c[c]ccc1 + O=[C]OCO,4.692
fluoro,O=C(OCO)c1cccc(F)c1,O=[C]OCO + Fc1c[c]ccc1,4.696
methylsulfonyl,CS(=O)(=O)c1cccc(C(=O)OCO)c1,CS(=O)(=O)c1c[c]ccc1 + O=[C]OCO,4.697
formyl,O=Cc1cccc(C(=O)OCO)c1,O=Cc1c[c]ccc1 + O=[C]OCO,4.700
mercapto,O=C(OCO)c1cccc(S)c1,O=[C]OCO + Sc1c[c]ccc1,4.702
trifluoromethyl,O=C(OCO)c1cccc(C(F)(F)F)c1,O=[C]OCO + FC(F)(F)c1c[c]ccc1,4.702
ethynyl,C#Cc1cccc(C(=O)OCO)c1,C#Cc1c[c]ccc1 + O=[C]OCO,4.704
carboxy,O=C(O)c1cccc(C(=O)OCO)c1,O=C(O)c1c[c]ccc1 + O=[C]OCO,4.705
methoxycarbonyl,COC(=O)c1cccc(C(=O)OCO)c1,COC(=O)c1c[c]ccc1 + O=[C]OCO,4.710
H,O=C(OCO)c1ccccc1,O=[C]OCO + [c]1ccccc1,4.712
hydroxymethyl,O=C(OCO)c1cccc(CO)c1,O=[C]OCO + OCc1c[c]ccc1,4.712
vinyl,C=Cc1cccc(C(=O)OCO)c1,C=Cc1c[c]ccc1 + O=[C]OCO,4.713
acetyl,CC(=O)c1cccc(C(=O)OCO)c1,CC(=O)c1c[c]ccc1 + O=[C]OCO,4.714
acetoxy,CC(=O)Oc1cccc(C(=O)OCO)c1,CC(=O)Oc1c[c]ccc1 + O=[C]OCO,4.714
cyclopropyl,O=C(OCO)c1cccc(C2CC2)c1,O=[C]OCO + [c]1cccc(C2CC2)c1,4.715
methyl,Cc1cccc(C(=O)OCO)c1,Cc1c[c]ccc1 + O=[C]OCO,4.715
phenyl,O=C(OCO)c1cccc(-c2ccccc2)c1,O=[C]OCO + [c]1cccc(-c2ccccc2)c1,4.716
methylthio,CSc1cccc(C(=O)OCO)c1,CSc1c[c]ccc1 + O=[C]OCO,4.717
ethyl,CCc1cccc(C(=O)OCO)c1,CCc1c[c]ccc1 + O=[C]OCO,4.718
amino,Nc1cccc(C(=O)OCO)c1,Nc1c[c]ccc1 + O=[C]OCO,4.719
hydroxy,O=C(OCO)c1cccc(O)c1,O=[C]OCO + Oc1c[c]ccc1,4.719
isopropyl,CC(C)c1cccc(C(=O)OCO)c1,CC(C)c1c[c]ccc1 + O=[C]OCO,4.719
benzyl,O=C(OCO)c1cccc(Cc2ccccc2)c1,O=[C]OCO + [c]1cccc(Cc2ccccc2)c1,4.719
methoxy,COc1cccc(C(=O)OCO)c1,COc1c[c]ccc1 + O=[C]OCO,4.722
tert-butyl,CC(C)(C)c1cccc(C(=O)OCO)c1,CC(C)(C)c1c[c]ccc1 + O=[C]OCO,4.723
aminomethyl,NCc1cccc(C(=O)OCO)c1,NCc1c[c]ccc1 + O=[C]OCO,4.724
carbamoyl,NC(=O)c1cccc(C(=O)OCO)c1,NC(=O)c1c[c]ccc1 + O=[C]OCO,4.724
acetamido,CC(=O)Nc1cccc(C(=O)OCO)c1,CC(=O)Nc1c[c]ccc1 + O=[C]OCO,4.725
dimethylamino,CN(C)c1cccc(C(=O)OCO)c1,CN(C)c1c[c]ccc1 + O=[C]OCO,4.726